## Enthalpies of isomers (computed, isolated molecules, 298.15 K, ±1.2 kJ/mol)

### C10H8N4

isomer: ΔH relative to the lowest isomer listed (kJ/mol)
C(=C\c1ncncn1)/c1ccncc1: 0
C(=C/c1ncncn1)/c1ccncc1: 26

### C15H23N3O3S3

C=C[C@H]([C@H](Oc1ncncc1CC)S[C@@H]1CCCCS1)S(N)(=O)=O: 0
C=C[C@H]([C@@H](Oc1ncncc1CC)S[C@H]1CCCCS1)S(N)(=O)=O: 13
C=C[C@H]([C@@H](Oc1ncncc1CC)S[C@@H]1CCCCS1)S(N)(=O)=O: 16
C=C[C@H]([C@H](Oc1ncncc1CC)S[C@H]1CCCCS1)S(N)(=O)=O: 19

### C12H13Cl

Clc1ccc(C/C=C/C2CC2)cc1: 0
Clc1ccc(C/C=C\C2CC2)cc1: 4

### C4H7FN2O

CC(=O)N/C=N/CF: 0
CC(=O)N/C=N\CF: 8

### C16H24N2O4S

C[C@H](O[C@@H]1CCC[C@@H](N(C)C(=O)c2cccnc2)C1)S(C)(=O)=O: 0
C[C@H](O[C@@H]1CCC[C@H](N(C)C(=O)c2cccnc2)C1)S(C)(=O)=O: 3
C[C@H](O[C@H]1CCC[C@@H](N(C)C(=O)c2cccnc2)C1)S(C)(=O)=O: 4
C[C@H](O[C@H]1CCC[C@H](N(C)C(=O)c2cccnc2)C1)S(C)(=O)=O: 19

### C10H20N2

CC[C@]12CCCC[C@H]1NCNC2: 0
CC[C@]12CCCC[C@@H]1NCNC2: 8

### C11H15F4N3O3

O=[N+]([O-])[C@]12C[C@@H](OC(F)(F)F)CN[C@]13CCNC[C@@H]3[C@@H]2F: 0
O=[N+]([O-])[C@]12C[C@H](OC(F)(F)F)CN[C@]13CCNC[C@H]3[C@@H]2F: 28
O=[N+]([O-])[C@]12C[C@@H](OC(F)(F)F)CN[C@]13CCNC[C@H]3[C@H]2F: 33
O=[N+]([O-])[C@]12C[C@H](OC(F)(F)F)CN[C@@]13CCNC[C@H]3[C@@H]2F: 71

### C15H16N2O6S

O=S(=O)([C@H]1CCOc2cnoc21)[C@@](O)(/C=N/O)Cc1ccccc1: 0
O=S(=O)([C@H]1CCOc2cnoc21)[C@](O)(/C=N/O)Cc1ccccc1: 6
O=S(=O)([C@H]1CCOc2cnoc21)[C@@](O)(/C=N\O)Cc1ccccc1: 7
O=S(=O)([C@H]1CCOc2cnoc21)[C@](O)(/C=N\O)Cc1ccccc1: 14